Calculated electron affinities of radicals (isolated molecules, 298.15 K, machine-learned potential, ±0.02 eV):

radical: anion, electron affinity (eV)
c1cc(C2C[N]2)ccn1: c1cc(C2C[N-]2)ccn1, 1.556
c1ccc(CC2C[N]2)cc1: c1ccc(CC2C[N-]2)cc1, 1.120
c1ccc(OC2C[N]2)cc1: c1ccc(OC2C[N-]2)cc1, 1.745